Geometry, computed (gas phase, Å, at the energy minimum)

20
C6H8BNO4
C 0.8608 1.7965 -1.8500
O -1.0657 -0.8394 3.7197
C -1.3529 1.6985 -2.9536
C 0.0373 1.2482 -3.0069
C 0.0363 -0.2112 1.0852
H -1.4067 -1.1697 4.5533
O -0.3192 -3.0520 3.5528
H 0.0651 0.1607 -2.9949
B -0.4145 -1.8010 3.0165
C 0.1936 -1.4252 1.6256
H 0.8248 2.8811 -1.8258
C 0.6225 0.1120 -0.2354
H 0.4770 1.5834 -3.9463
H -0.5191 0.5709 1.5838
O 0.3339 1.3809 -0.5891
O 1.2728 -0.6372 -0.9221
N -2.4482 2.0637 -2.9042
H 0.1486 -3.6741 2.9970
H 0.7652 -2.1411 1.0416
H 1.8885 1.4550 -1.9472
SMILES: N#CCCOC(=O)/C=C/B(O)O

20
C6H8BNO4
O -0.1520 0.6890 -3.0302
C -0.0475 -2.4470 1.6110
C 0.4208 0.2160 0.1639
C 1.1374 -1.4921 1.6100
H 0.3170 -3.4632 1.7602
H -0.8915 2.6186 -4.2425
H 1.6418 -1.4952 2.5709
N -1.7493 -1.8688 3.5144
H -0.0140 2.1073 1.0868
O 0.7144 -0.1377 1.4241
H 0.1239 0.0648 -2.3402
H 1.8287 -1.7711 0.8191
H -0.6353 3.3427 -0.7988
C -1.0040 -2.1299 2.6708
O 0.5114 -0.5665 -0.7615
C -0.0028 1.6287 0.1170
C -0.3551 2.3106 -0.9856
O -0.8510 2.9081 -3.3283
B -0.4399 1.8984 -2.5091
H -0.5530 -2.4128 0.6479
SMILES: N#CCCOC(=O)/C=C\B(O)O

39
C15H16N2O5S
C 1.4965 -0.7947 0.6130
C -1.5606 -1.9080 -0.3678
C 2.4621 -0.1783 -0.1858
S 0.3091 3.0815 0.4614
C -0.9544 -0.6372 -0.8159
N -1.7551 -2.3238 0.9491
C 0.3663 -0.0112 1.2399
C -2.6934 1.5336 -0.0798
C -0.6973 0.4632 0.2308
O -1.7206 2.2370 -0.9005
H -2.5970 -4.1611 1.6098
C -2.0049 -2.8820 -1.2010
H -1.7781 1.3232 1.7011
H 0.8386 -2.6574 1.4414
H -1.0296 4.6752 -0.6464
H -3.2601 0.8948 -0.7578
H -3.3480 2.2563 0.3994
O -2.4808 -3.9024 -0.4462
C 2.5867 -2.9243 0.2240
C -0.4448 1.7748 -0.5504
H 0.4970 5.3313 0.0313
H 0.5316 4.3864 -1.4833
C 0.0361 4.5184 -0.5255
N -1.9742 0.7532 0.8853
H 2.6331 -3.9909 0.3947
C 3.4698 -0.9291 -0.7803
O 1.7267 2.8642 0.5500
C 1.5763 -2.1729 0.8156
H -2.0450 -2.9851 -2.2682
H 0.1721 1.6464 -1.4385
O -0.7041 -0.4774 -1.9915
H 4.3181 -2.8853 -1.0457
H -0.1589 -0.6493 1.9482
C -2.2884 -3.4870 0.8315
H 0.7532 0.8485 1.7857
H 2.4394 0.8937 -0.3214
O -0.4614 3.2161 1.6708
H 4.2105 -0.4363 -1.3944
C 3.5334 -2.3043 -0.5822
SMILES: CS(=O)(=O)[C@@H]1OCN[C@@]1(Cc1ccccc1)C(=O)c1cocn1

34
C11H18N4O
H 2.0189 -1.9695 2.2305
H 3.0017 0.4800 1.8001
C 1.7010 1.6588 -0.6238
H 0.7026 -2.0010 0.1768
C -2.0033 -2.2687 0.6785
N -3.7750 -1.7456 -0.3820
H -0.5604 -3.0839 1.9767
H -0.9322 2.7882 -2.6207
C 0.6856 2.6416 -1.2098
H -0.8821 0.4180 0.9389
N -0.5560 -0.2016 -0.9725
C -0.0493 -0.0099 0.3737
C 2.2711 -0.0456 1.1861
H 2.0169 0.9551 -1.4013
N -2.1625 -3.2669 -0.1338
O -3.2841 -2.9626 -0.8389
C 0.3142 -1.3744 0.9874
H 0.1630 -0.5661 -1.5853
H 0.9514 1.6286 1.3623
H -1.2269 -1.5295 2.4817
H 1.0579 -0.6350 2.8715
H 1.2215 3.4306 -1.7402
C -0.3067 2.0084 -2.1786
H -1.8951 0.5815 -2.3501
C 1.4549 -1.0792 1.9538
H 0.2513 1.5559 -3.0048
H 2.6016 2.2028 -0.3289
H 2.8165 -0.5414 0.3774
C -0.8697 -2.1007 1.6236
N -3.0141 -1.3337 0.5235
C 1.2117 0.8926 0.5950
C -1.2201 0.9480 -1.5738
H -1.8504 1.3923 -0.7995
H 0.1459 3.1327 -0.3936
SMILES: C1CC[C@@H]2CC[C@@H](Cc3nnon3)[C@@H]2NC1